## Computed reaction energies (gas phase, 298.15 K, ±0.8 kcal/mol)

reaction,heat of reaction (kcal/mol),ΔG (kcal/mol)
O=[N+]([O-])CNc1ccccc1 + chlorine (ClCl) = O=[N+]([O-])CNc1cccc(Cl)c1 + hydrogen chloride (Cl),-29.2,-28.6
O=[N+]([O-])CNc1ccccc1 + chlorine (ClCl) = O=[N+]([O-])CNc1ccc(Cl)cc1 + hydrogen chloride (Cl),-28.8,-28.2
O=[N+]([O-])CNc1ccccc1 + nitric acid (O[N+](=O)[O-]) = O=[N+]([O-])CNc1ccc([N+](=O)[O-])cc1 + water (O),-30.9,-29.4
O=[N+]([O-])CNc1ccccc1 + nitric acid (O[N+](=O)[O-]) = O=[N+]([O-])CNc1ccccc1[N+](=O)[O-] + water (O),-30.4,-28.6